Calculated positions (Å), molecules relaxed and distorted. Atoms in the order of the SMILES, hydrogens last

CC(=O)N[C@@H](O)C(=O)CCO

Relaxed:
22
positions
C 2.962 0.880 1.086
C 1.582 0.415 0.710
O 0.603 1.135 0.881
N 1.484 -0.818 0.175
C 0.228 -1.375 -0.288
O -0.610 -1.803 0.735
C -0.437 -0.415 -1.302
O 0.251 0.157 -2.113
C -1.940 -0.279 -1.276
C -2.387 0.822 -0.311
O -2.028 0.545 1.035
H 2.953 1.182 2.130
H 3.196 1.756 0.484
H 3.725 0.122 0.931
H 2.321 -1.355 0.050
H 0.496 -2.262 -0.865
H -1.167 -1.058 1.027
H -2.403 -1.222 -0.986
H -2.255 -0.010 -2.284
H -3.472 0.900 -0.347
H -1.962 1.776 -0.627
H -1.135 0.909 1.156

0.278 eV higher:
22
positions
C 2.981 0.880 1.066
C 1.580 0.399 0.691
O 0.567 1.127 0.859
N 1.509 -0.866 0.195
C 0.219 -1.381 -0.290
O -0.594 -1.811 0.764
C -0.429 -0.424 -1.294
O 0.261 0.167 -2.118
C -1.968 -0.252 -1.253
C -2.388 0.835 -0.300
O -2.029 0.566 1.025
H 2.964 1.178 2.139
H 3.195 1.751 0.506
H 3.695 0.133 0.926
H 2.352 -1.357 0.054
H 0.494 -2.246 -0.868
H -1.165 -1.050 1.045
H -2.380 -1.218 -0.979
H -2.208 -0.025 -2.294
H -3.486 0.914 -0.346
H -1.951 1.783 -0.633
H -1.141 0.870 1.133

C=C/C=C(/C(=O)OC)C(C)C

2.139 eV higher:
25
positions
C -2.347 -2.159 -2.139
C -1.267 -1.843 -1.212
C -1.047 -0.475 -0.919
C 0.034 -0.022 -0.152
C 0.194 1.435 0.216
O 0.851 1.985 1.122
O -0.718 2.134 -0.643
C -0.558 3.592 -0.443
C 0.922 -0.918 0.742
C 2.352 -0.664 0.351
C 0.628 -0.932 2.229
H -2.907 -1.410 -2.477
H -2.543 -3.284 -2.338
H -0.676 -2.640 -0.762
H -1.661 0.229 -1.369
H 0.440 3.895 -0.468
H -1.215 4.056 -1.148
H -0.959 3.795 0.680
H 0.723 -1.980 0.279
H 2.625 -0.617 -0.748
H 3.070 -1.348 0.814
H 2.703 0.404 0.809
H 1.329 -1.727 2.671
H 0.885 0.072 2.635
H -0.334 -1.236 2.438

Relaxed:
25
positions
C -2.309 -2.196 -2.071
C -1.317 -1.875 -1.229
C -1.007 -0.497 -0.901
C -0.043 -0.058 -0.064
C 0.079 1.406 0.176
O 0.792 1.901 1.019
O -0.690 2.152 -0.639
C -0.599 3.559 -0.403
C 0.914 -0.957 0.682
C 2.376 -0.625 0.376
C 0.648 -0.953 2.188
H -2.912 -1.431 -2.540
H -2.538 -3.226 -2.305
H -0.737 -2.668 -0.777
H -1.634 0.245 -1.379
H 0.424 3.901 -0.536
H -1.256 4.019 -1.131
H -0.921 3.795 0.608
H 0.738 -1.971 0.323
H 2.562 -0.634 -0.698
H 3.026 -1.368 0.839
H 2.641 0.354 0.767
H 1.310 -1.664 2.684
H 0.828 0.034 2.608
H -0.381 -1.240 2.403